## Computed conformers (gas phase, atoms numbered as in the SMILES, hydrogens last, ±0.4 kJ/mol)

### C#Cc1cc(C)c2c(C#C[C@@H]3CC[C@H]4CSCN[C@H]43)coc2c1

{"conformer": "1", "shape": "differs in other angles", "delta_e_kj_per_mol": 0.00}
{"conformer": "2", "shape": "differs in other angles", "delta_e_kj_per_mol": 0.85}
{"conformer": "3", "shape": "differs in other angles", "delta_e_kj_per_mol": 1.04}
{"conformer": "4", "shape": "differs in other angles", "delta_e_kj_per_mol": 5.65}
{"conformer": "5", "shape": "differs in other angles", "delta_e_kj_per_mol": 6.51}

### NS(=O)(=O)c1n[nH]c2ccncc12

{"conformer": "1", "shape": "H14-N1-S2-O3 -4°; N1-S2-C5-N6 -82°", "delta_e_kj_per_mol": 0.00}
{"conformer": "2", "shape": "H14-N1-S2-O3 136°; N1-S2-C5-N6 75°", "delta_e_kj_per_mol": 0.12}

### O=C(O)Cc1cccc(CCCO)c1

{"conformer": "1", "shape": "O1-C2-O3-H15 -1°; O1-C2-C4-C5 -21°; C2-C4-C5-C6 -115°; C8-C9-C10-C11 79°; C9-C10-C11-C12 49°; hydrogen bond O13-H···O1 2.12 Å", "delta_e_kj_per_mol": 0.00}
{"conformer": "2", "shape": "O1-C2-O3-H15 3°; O1-C2-C4-C5 -99°; C2-C4-C5-C6 -117°; C8-C9-C10-C11 79°; C9-C10-C11-C12 58°", "delta_e_kj_per_mol": 10.88}
{"conformer": "3", "shape": "O1-C2-O3-H15 -2°; O1-C2-C4-C5 92°; C2-C4-C5-C6 100°; C8-C9-C10-C11 -87°; C9-C10-C11-C12 179°", "delta_e_kj_per_mol": 11.61}
{"conformer": "4", "shape": "O1-C2-O3-H15 0°; O1-C2-C4-C5 -5°; C2-C4-C5-C6 85°; C8-C9-C10-C11 77°; C9-C10-C11-C12 60°", "delta_e_kj_per_mol": 11.70}
{"conformer": "5", "shape": "O1-C2-O3-H15 0°; O1-C2-C4-C5 -2°; C2-C4-C5-C6 90°; C8-C9-C10-C11 100°; C9-C10-C11-C12 -60°", "delta_e_kj_per_mol": 11.87}

### C=C[C@H]1CC[C@@H]([SiH3])CC1

{"conformer": "1", "shape": "C1-C2-C3-C4 118°; C2 on C3 equatorial; Si7 on C6 axial", "delta_e_kj_per_mol": 0.00}
{"conformer": "2", "shape": "C1-C2-C3-C4 -3°; C2 on C3 equatorial; Si7 on C6 axial", "delta_e_kj_per_mol": 1.57}
{"conformer": "3", "shape": "C1-C2-C3-C4 117°", "delta_e_kj_per_mol": 18.66}
{"conformer": "4", "shape": "C1-C2-C3-C4 123°", "delta_e_kj_per_mol": 20.96}
{"conformer": "5", "shape": "C1-C2-C3-C4 -4°", "delta_e_kj_per_mol": 21.11}

### CC[C@@H]1C[C@@H](NCc2ccnnc2)[C@@H]2[C@@H](CC[C@@H]2C(C)=O)CO1

{"conformer": "1", "shape": "C1-C2-C3-C4 -176°; C4-C5-N6-C7 -57°; C5-N6-C7-C8 -49°; N6-C7-C8-C9 123°; C17-C18-C19-C20 148°; hydrogen bond N6-H···O21 2.15 Å", "delta_e_kj_per_mol": 0.00}
{"conformer": "2", "shape": "C1-C2-C3-C4 -65°; C4-C5-N6-C7 -66°; C5-N6-C7-C8 -162°; N6-C7-C8-C9 79°; C17-C18-C19-C20 154°", "delta_e_kj_per_mol": 2.99}
{"conformer": "3", "shape": "C1-C2-C3-C4 -65°; C4-C5-N6-C7 -62°; C5-N6-C7-C8 -175°; N6-C7-C8-C9 -29°; C17-C18-C19-C20 153°", "delta_e_kj_per_mol": 5.78}
{"conformer": "4", "shape": "C1-C2-C3-C4 -70°; C4-C5-N6-C7 -65°; C5-N6-C7-C8 -72°; N6-C7-C8-C9 -35°; C17-C18-C19-C20 -11°; hydrogen bond N6-H···O21 2.02 Å", "delta_e_kj_per_mol": 19.69}

### CC[C@@H]1C[C@@H](NCc2ccnnc2)[C@@H]2[C@H](CC[C@@H]2C(C)=O)CO1

{"conformer": "1", "shape": "C1-C2-C3-C4 -177°; C4-C5-N6-C7 -80°; C5-N6-C7-C8 -171°; N6-C7-C8-C9 84°; C17-C18-C19-C20 149°; hydrogen bond N6-H···O21 2.26 Å", "delta_e_kj_per_mol": 0.00}
{"conformer": "2", "shape": "C1-C2-C3-C4 -177°; C4-C5-N6-C7 -82°; C5-N6-C7-C8 -174°; N6-C7-C8-C9 85°; C17-C18-C19-C20 149°; hydrogen bond N6-H···O21 2.27 Å", "delta_e_kj_per_mol": 0.06}
{"conformer": "3", "shape": "C1-C2-C3-C4 60°; C4-C5-N6-C7 -86°; C5-N6-C7-C8 -179°; N6-C7-C8-C9 -117°; C17-C18-C19-C20 161°", "delta_e_kj_per_mol": 16.52}
{"conformer": "4", "shape": "C1-C2-C3-C4 62°; C4-C5-N6-C7 -84°; C5-N6-C7-C8 -178°; N6-C7-C8-C9 -127°; C17-C18-C19-C20 92°", "delta_e_kj_per_mol": 23.35}
{"conformer": "5", "shape": "C1-C2-C3-C4 -177°; C4-C5-N6-C7 -151°; C5-N6-C7-C8 178°; N6-C7-C8-C9 36°; C17-C18-C19-C20 24°", "delta_e_kj_per_mol": 25.15}